# Vibrations (calculated, isolated molecules, harmonic)

## C[P@H]CCCO, C4H11OP

Frequencies (harmonic, cm-1): 52, 97, 172, 189, 213, 295, 346, 473, 483, 645, 704, 728, 785, 825, 852, 912, 963, 1024, 1035, 1048, 1111, 1164, 1216, 1276, 1318, 1329, 1382, 1403, 1432, 1463, 1477, 1480, 1487, 1512, 2406, 3005, 3026, 3032, 3039, 3074, 3085, 3099, 3129, 3133, 3752
Zero-point energy: 387 kJ/mol
Entropy at 298.15 K (vibrations below 60 cm^-1 counted as 60): 371.1 J/(mol K)
Rotational constants (GHz): 4.041, 1.816, 1.592

## C[P@H]CF, C2H6FP

Frequencies (harmonic, cm-1): 133, 180, 208, 374, 655, 706, 732, 755, 910, 977, 1014, 1060, 1270, 1326, 1351, 1472, 1480, 1486, 2416, 3049, 3054, 3114, 3133, 3152
Zero-point energy: 203 kJ/mol
Entropy at 298.15 K (vibrations below 60 cm^-1 counted as 60): 311.8 J/(mol K)
Rotational constants (GHz): 9.255, 4.080, 3.165

## C[P@H]CN, C2H8NP

Frequencies (harmonic, cm-1): 127, 170, 215, 250, 382, 645, 704, 727, 737, 855, 903, 972, 1029, 1077, 1154, 1289, 1320, 1368, 1469, 1487, 1488, 1653, 2377, 2994, 3046, 3070, 3128, 3151, 3494, 3582
Zero-point energy: 268 kJ/mol
Entropy at 298.15 K (vibrations below 60 cm^-1 counted as 60): 320.2 J/(mol K)
Rotational constants (GHz): 9.053, 4.028, 3.175

## C[P@H]CO, C2H7OP

Frequencies (harmonic, cm-1): 139, 173, 208, 280, 393, 646, 703, 730, 749, 909, 956, 1024, 1064, 1193, 1317, 1332, 1393, 1470, 1480, 1484, 2376, 3023, 3048, 3101, 3131, 3149, 3837
Zero-point energy: 235 kJ/mol
Entropy at 298.15 K (vibrations below 60 cm^-1 counted as 60): 317.9 J/(mol K)
Rotational constants (GHz): 9.142, 4.088, 3.188